Proton affinities, computed (gas phase, 298.15 K, ±0.5 kcal/mol)

CCOC1(C=NO)CCC(CNc2ccnc(C(C)=O)n2)C1:

| ion formed | atom | proton affinity (kcal/mol) |
| --- | --- | --- |
| CCOC1(C=NO)CCC(CNc2cc[nH+]c(C(C)=O)n2)C1 | N | 239.2 |
| CCOC1(C=[NH+]O)CCC(CNc2ccnc(C(C)=O)n2)C1 | N | 234.8 |
| CCOC1(C=NO)CCC(CNc2ccnc(C(C)=O)[nH+]2)C1 | N | 230.4 |
| CC[OH+]C1(C=NO)CCC(CNc2ccnc(C(C)=O)n2)C1 | O | 215.5 |
| CCOC1(C=NO)CCC(C[NH2+]c2ccnc(C(C)=O)n2)C1 | N | 215.3 |

CCOC1(Cl)CS1:

| ion formed | atom | proton affinity (kcal/mol) |
| --- | --- | --- |
| CC[OH+]C1(Cl)CS1 | O | 182.7 |

CCOC1(N)CCCN1:

| ion formed | atom | proton affinity (kcal/mol) |
| --- | --- | --- |
| CCOC1(N)CCC[NH2+]1 | N | 231.3 |
| CCOC1([NH3+])CCCN1 | N | 225.5 |

CCOC1(NC(=O)c2cccnn2)CC1:

| ion formed | atom | proton affinity (kcal/mol) |
| --- | --- | --- |
| CCOC1(NC(=O)c2cccn[nH+]2)CC1 | N | 223.4 |
| CCOC1(NC(=O)c2ccc[nH+]n2)CC1 | N | 215.5 |
| CCOC1(NC(=[OH+])c2cccnn2)CC1 | O | 213.4 |